**Electron affinities of radicals, computed (gas phase, 298.15 K, ±0.5 kcal/mol)**

radical,anion,electron affinity (kcal/mol)
CC#C[CH]C(=O)N(C)CCCO,CC#C[CH-]C(=O)N(C)CCCO,36.0
CC#C[CH]C(=O)N(C)C,CC#C[CH-]C(=O)N(C)C,38.2
[CH2]C(=O)N(C)CC#CC,[CH2-]C(=O)N(C)CC#CC,38.3
CC#C[CH]C(=O)N(C)CC1CCC1,CC#C[CH-]C(=O)N(C)CC1CCC1,38.4
CC#C[CH]C(=O)N(C)COc1ccccc1,CC#C[CH-]C(=O)N(C)COc1ccccc1,45.6
CC#C[CH]C(=O)N(C)CO,CC#C[CH-]C(=O)N(C)CO,46.6
CC#C[CH]C(=O)N(C)CCO,CC#C[CH-]C(=O)N(C)CCO,47.1
CC#CCC(=O)N(C)CC[O],CC#CCC(=O)N(C)CC[O-],56.4
CC#CCC(=O)N(C)CCC[O],CC#CCC(=O)N(C)CCC[O-],57.2
[CH2]C(=O)CC(=O)N(C)CBr,[CH2-]C(=O)CC(=O)N(C)CBr,57.8
CC#CCC(=O)N(C)C[O],CC#CCC(=O)N(C)C[O-],61.9
CC(=O)[CH]C(=O)N(C)CBr,CC(=O)[CH-]C(=O)N(C)CBr,71.1